Relaxed molecules, calculated positions (Å). Atoms in the order of the SMILES, hydrogens last

C[Si](C)(C)c1cc(CO)no1

C1: at (-2.418, 1.496, -0.112)
Si2: at (-1.203, 0.411, -1.012)
C3: at (-1.878, -1.304, -1.271)
C4: at (-0.688, 1.196, -2.619)
C5: at (0.323, 0.222, 0.066)
C6: at (0.935, -0.842, 0.652)
C7: at (2.047, -0.282, 1.342)
C8: at (3.069, -0.972, 2.186)
O9: at (2.476, -1.685, 3.258)
N10: at (2.098, 1.016, 1.190)
O11: at (1.018, 1.347, 0.381)
H12: at (-1.977, 2.469, 0.107)
H13: at (-3.312, 1.660, -0.716)
H14: at (-2.725, 1.046, 0.832)
H15: at (-2.773, -1.273, -1.894)
H16: at (-1.149, -1.946, -1.769)
H17: at (-2.150, -1.771, -0.323)
H18: at (-0.211, 2.161, -2.438)
H19: at (0.021, 0.569, -3.159)
H20: at (-1.552, 1.363, -3.263)
H21: at (0.641, -1.876, 0.614)
H22: at (3.790, -0.233, 2.537)
H23: at (3.599, -1.717, 1.596)
H24: at (2.022, -1.052, 3.818)

C[C@H](O)CC=[N+]=[N-]

C1: at (0.618, -1.292, 1.509)
C2: at (0.408, -0.006, 0.746)
O3: at (-0.684, 0.664, 1.352)
C4: at (0.125, -0.268, -0.732)
C5: at (-0.118, 0.995, -1.505)
N6: at (-1.297, 1.245, -1.989)
N7: at (-2.340, 1.445, -2.405)
H8: at (-0.266, -1.921, 1.425)
H9: at (1.477, -1.837, 1.117)
H10: at (0.789, -1.081, 2.562)
H11: at (1.308, 0.617, 0.822)
H12: at (-0.871, 1.447, 0.826)
H13: at (-0.755, -0.909, -0.804)
H14: at (0.966, -0.812, -1.167)
H15: at (0.643, 1.714, -1.757)